Geometry and vibrations (computed, isolated molecules, Å, at the energy minimum)

C=CCC[C@H](CN)C(F)(F)F, C7H12F3N

23
C=CCC[C@H](CN)C(F)(F)F
H -1.15 0.84 2.08
H -0.15 -0.80 -3.71
H 1.24 1.46 1.03
H -1.06 0.58 -2.88
H -0.12 -1.04 -0.07
C 0.88 0.19 -2.16
H 1.76 -0.44 -2.27
H -2.41 -1.18 1.68
C 1.17 0.65 0.30
F -0.37 -2.00 2.37
C 0.93 1.23 -1.09
C 0.07 -0.33 0.74
C -0.16 -0.03 -2.96
C 0.57 -1.15 1.90
F 1.63 -1.90 1.57
H -2.60 -0.78 0.12
H 2.13 0.13 0.31
H 1.75 1.93 -1.30
H 0.01 1.82 -1.12
H -1.36 1.22 0.39
C -1.24 0.39 1.09
N -2.46 -0.39 1.04
F 0.94 -0.39 2.94

Vibrational wavenumbers, cm⁻¹: 18, 55, 65, 101, 124, 187, 223, 237, 283, 296, 341, 369, 434, 444, 489, 554, 584, 647, 672, 785, 830, 867, 889, 936, 941, 951, 1020, 1034, 1049, 1096, 1109, 1143, 1160, 1172, 1231, 1249, 1257, 1295, 1318, 1337, 1366, 1382, 1396, 1404, 1436, 1461, 1489, 1500, 1505, 1673, 1694, 3038, 3047, 3055, 3066, 3081, 3097, 3109, 3137, 3144, 3235, 3516, 3607
Zero-point energy: 119.0 kcal/mol
Entropy at 298.15 K (vibrations below 60 cm^-1 counted as 60): 455.3 J/(mol K)
Rotational constants (GHz): 1.453, 0.710, 0.602

O/N=C/[C@H]1CC[C@H](Oc2ncsn2)C1, C8H11N3O2S

25
O/N=C/[C@H]1CC[C@H](Oc2ncsn2)C1
H -1.36 -0.26 -0.20
N -0.80 3.33 -1.47
C -0.21 -1.76 2.05
N -1.43 1.29 -2.41
C -0.38 -0.73 -0.24
O -1.13 -2.47 3.93
H 2.53 -0.89 1.42
O 0.41 1.44 -1.01
C 0.36 -0.78 1.10
H -1.41 -2.05 4.75
H -0.51 -1.75 -0.63
H 1.85 -2.19 0.45
H 2.57 -0.86 -1.38
C -0.62 1.98 -1.64
H 0.33 0.21 1.56
C 1.99 -0.31 -0.64
C -1.84 3.67 -2.18
H -2.22 4.68 -2.23
C 1.79 -1.12 0.66
H -0.27 -2.81 1.77
H 0.44 -0.23 -2.21
S -2.54 2.36 -3.01
N -0.63 -1.38 3.19
C 0.58 0.01 -1.16
H 2.51 0.62 -0.45

Vibrational wavenumbers, cm⁻¹: 18, 41, 61, 84, 105, 149, 175, 235, 286, 312, 355, 396, 408, 442, 478, 503, 520, 631, 657, 708, 729, 759, 823, 857, 861, 868, 888, 906, 938, 942, 961, 976, 1006, 1014, 1047, 1103, 1117, 1149, 1200, 1230, 1241, 1265, 1272, 1290, 1307, 1328, 1333, 1346, 1352, 1376, 1400, 1452, 1468, 1483, 1489, 1511, 1548, 1706, 3036, 3038, 3074, 3076, 3098, 3106, 3112, 3128, 3131, 3231, 3848
Zero-point energy: 122.9 kcal/mol
Entropy at 298.15 K (vibrations below 60 cm^-1 counted as 60): 479.6 J/(mol K)
Rotational constants (GHz): 1.172, 0.274, 0.245

O/N=C/[C@H]1CC[C@@H](Oc2ncsn2)C1, C8H11N3O2S

25
O/N=C/[C@H]1CC[C@@H](Oc2ncsn2)C1
H -2.00 -0.71 -0.49
H 2.54 0.64 -1.65
H 1.57 0.42 0.71
C 1.89 1.52 -1.62
C -0.55 0.20 0.87
N 2.26 2.61 -2.17
C 0.69 1.04 0.55
O -0.08 -1.13 1.17
H 0.20 -0.57 -1.66
H -2.06 1.05 -0.40
N -2.18 -1.60 2.05
H 3.68 3.33 -3.13
C 0.57 1.44 -0.94
C -1.39 0.19 -0.41
H -0.78 0.65 -2.48
C -0.36 0.36 -1.52
O 3.53 2.46 -2.76
H 0.78 1.91 1.19
C -0.95 -1.95 1.74
H -1.42 -4.88 2.91
H 0.09 2.41 -1.03
S -2.90 -2.91 2.75
N -0.51 -3.21 2.02
C -1.49 -3.86 2.58
H -1.11 0.56 1.73

Vibrational wavenumbers, cm⁻¹: 11, 43, 66, 84, 140, 143, 190, 253, 276, 287, 389, 398, 400, 436, 475, 504, 529, 630, 641, 698, 728, 759, 845, 850, 861, 867, 880, 903, 937, 950, 966, 985, 1005, 1025, 1046, 1085, 1111, 1151, 1200, 1218, 1245, 1265, 1282, 1294, 1306, 1321, 1342, 1350, 1353, 1368, 1401, 1451, 1469, 1485, 1488, 1505, 1548, 1705, 3042, 3053, 3065, 3068, 3103, 3105, 3115, 3126, 3129, 3232, 3847
Zero-point energy: 123.0 kcal/mol
Entropy at 298.15 K (vibrations below 60 cm^-1 counted as 60): 474.8 J/(mol K)
Rotational constants (GHz): 2.360, 0.220, 0.212

C=C[C@H](S/C=C\CC#N)C(N)=O, C8H10N2OS

22
C=C[C@H](S/C=C\CC#N)C(N)=O
H -2.83 -2.80 0.05
C 0.92 0.69 0.05
C -1.66 0.29 0.79
H 1.95 -1.52 -0.76
N 2.66 -0.96 -0.33
H -0.40 2.27 -1.73
O 3.13 0.83 0.98
H 3.55 -1.37 -0.12
H 0.52 0.22 -0.85
H -1.75 -2.50 1.40
C -0.87 -2.38 -0.47
H 1.36 2.71 0.76
H 0.07 3.89 -0.97
C -2.45 -0.72 0.40
C 0.83 2.17 -0.02
H -2.01 1.31 0.72
C 0.12 2.81 -0.95
C -2.02 -2.17 0.40
H -3.44 -0.50 0.04
N 0.04 -2.51 -1.17
S -0.06 0.03 1.46
C 2.35 0.20 0.29

Vibrational wavenumbers, cm⁻¹: 41, 50, 75, 94, 110, 121, 160, 200, 213, 238, 282, 344, 376, 417, 438, 458, 490, 578, 605, 634, 670, 707, 724, 788, 840, 894, 903, 938, 947, 968, 997, 1022, 1022, 1114, 1166, 1205, 1210, 1250, 1274, 1310, 1337, 1371, 1404, 1464, 1470, 1648, 1650, 1685, 1769, 2296, 3074, 3087, 3124, 3142, 3167, 3187, 3193, 3238, 3550, 3701
Zero-point energy: 106.4 kcal/mol
Entropy at 298.15 K (vibrations below 60 cm^-1 counted as 60): 480.9 J/(mol K)
Rotational constants (GHz): 1.091, 0.656, 0.512

OCC[C@H]1C=CCC1, C7H12O

20
OCC[C@H]1C=CCC1
C 0.03 -0.61 1.41
C 1.15 1.18 -0.08
O 0.60 0.36 -2.33
H 1.05 -0.98 1.42
H -0.19 1.55 1.53
H -1.81 1.53 -0.52
C -1.35 0.68 -0.05
H 1.02 2.18 -0.49
H -0.30 -0.55 2.45
H 2.01 1.22 0.59
C -1.80 -0.57 -0.12
C -0.08 0.79 0.76
H -2.68 -0.88 -0.67
H 1.51 -0.80 -0.88
H -1.50 -2.19 1.29
H -0.39 -2.20 -0.07
H -0.28 0.14 -2.02
H 2.47 0.47 -1.62
C -0.93 -1.54 0.63
C 1.48 0.24 -1.23

Vibrational wavenumbers, cm⁻¹: 65, 112, 174, 229, 266, 388, 413, 451, 532, 703, 723, 769, 799, 846, 891, 912, 938, 970, 985, 1009, 1038, 1073, 1111, 1119, 1138, 1172, 1218, 1226, 1250, 1303, 1320, 1344, 1347, 1378, 1398, 1405, 1439, 1475, 1490, 1506, 1521, 1658, 3006, 3023, 3030, 3038, 3063, 3076, 3079, 3098, 3110, 3180, 3204, 3812
Zero-point energy: 112.7 kcal/mol
Entropy at 298.15 K (vibrations below 60 cm^-1 counted as 60): 366.1 J/(mol K)
Rotational constants (GHz): 3.043, 1.719, 1.516

NC[C@H]1C[C@H](SC[C@@]2(N)CSC[C@@H](S)C2)CSC[C@]1(C=O)NO, C14H27N3O2S4

50
NC[C@H]1C[C@H](SC[C@@]2(N)CSC[C@@H](S)C2)CSC[C@]1(C=O)NO
H -5.18 -3.31 -1.35
H -2.52 -1.43 -3.18
H 2.51 2.52 1.20
H 4.14 -0.52 4.06
O 3.31 -0.04 4.00
C -2.20 -1.74 -2.18
C 2.49 1.51 0.77
H -4.91 -2.13 -2.63
H 3.91 2.09 -0.71
C -0.05 1.80 0.27
N -1.73 -0.81 0.11
C 2.30 0.56 1.97
H -0.83 -1.28 0.09
C 1.34 1.47 -0.25
N 3.48 0.76 2.82
H -1.17 -2.09 -2.26
C -1.33 0.54 -1.89
H 0.54 3.81 0.83
H 3.36 -0.15 -1.31
C -3.65 0.03 -1.12
H 1.59 2.20 -1.03
O 1.33 -1.41 0.99
N 3.94 -0.04 -0.49
H 4.89 -0.23 -0.77
C 1.00 0.84 2.75
C -2.22 -0.52 -1.23
C -3.10 -2.89 -1.74
H 1.31 0.49 -0.72
S -4.81 -1.18 -0.43
H -2.78 -3.27 -0.77
H -0.50 0.94 0.76
H -0.32 0.13 -2.02
H 1.14 0.51 3.78
H 4.64 1.45 0.76
H -1.71 0.76 -2.89
C 3.82 1.31 0.05
H -1.70 -4.47 -2.85
H 3.43 1.71 3.17
H -1.09 3.35 1.35
C -4.56 -2.47 -1.66
C -0.07 2.99 1.22
H 0.18 0.26 2.34
C 2.29 -0.90 1.52
H 3.21 -1.46 1.72
H -3.66 0.88 -0.45
S -1.21 2.17 -1.09
H -4.01 0.34 -2.10
S 0.55 2.58 2.90
H -2.39 -1.41 0.59
S -3.02 -4.27 -2.93

Vibrational wavenumbers, cm⁻¹: 14, 23, 35, 58, 76, 95, 106, 124, 134, 141, 152, 158, 167, 171, 183, 199, 221, 227, 231, 244, 258, 265, 268, 299, 310, 322, 326, 340, 346, 366, 374, 386, 394, 401, 432, 443, 463, 488, 490, 517, 577, 602, 682, 693, 723, 731, 746, 766, 787, 803, 822, 825, 836, 851, 854, 860, 872, 888, 890, 905, 908, 923, 925, 939, 949, 979, 988, 1009, 1046, 1056, 1070, 1080, 1096, 1118, 1124, 1137, 1140, 1150, 1163, 1169, 1191, 1208, 1217, 1219, 1244, 1249, 1262, 1276, 1280, 1289, 1299, 1301, 1311, 1324, 1329, 1339, 1345, 1360, 1379, 1385, 1392, 1398, 1403, 1417, 1432, 1452, 1457, 1467, 1482, 1484, 1486, 1493, 1497, 1508, 1657, 1661, 1754, 2701, 2991, 3013, 3014, 3019, 3022, 3035, 3039, 3042, 3044, 3059, 3081, 3084, 3086, 3095, 3107, 3109, 3116, 3119, 3137, 3163, 3438, 3473, 3514, 3566, 3599, 3837
Zero-point energy: 262.6 kcal/mol
Entropy at 298.15 K (vibrations below 60 cm^-1 counted as 60): 705.5 J/(mol K)
Rotational constants (GHz): 0.311, 0.101, 0.093